Calculated conformers (isolated molecules, atoms numbered as in the SMILES, hydrogens last, ±0.4 kJ/mol)

CC(=O)N[C@H]1C=C1c1ccc(C(F)(F)F)cc1:

conformer	shape	energy above the lowest (kJ/mol)
1	C1-C2-N4-C5 -176°; C2-N4-C5-C6 -150°; C6-C7-C8-C9 178°; C10-C11-C12-F13 -102°	0.00
2	C1-C2-N4-C5 -178°; C2-N4-C5-C6 -148°; C6-C7-C8-C9 -1°; C10-C11-C12-F13 37°	0.03
3	C1-C2-N4-C5 -175°; C2-N4-C5-C6 -150°; C6-C7-C8-C9 -3°; C10-C11-C12-F13 -32°	0.09
4	C1-C2-N4-C5 -175°; C2-N4-C5-C6 -150°; C6-C7-C8-C9 -1°; C10-C11-C12-F13 -158°	0.13
5	C1-C2-N4-C5 6°; C2-N4-C5-C6 94°; C6-C7-C8-C9 -2°; C10-C11-C12-F13 151°	15.87

CC(=O)N[C@H]1C=C1c1ccc([N+](=O)[O-])cc1:

conformer	shape	energy above the lowest (kJ/mol)
1	C1-C2-N4-C5 -176°; C2-N4-C5-C6 -149°; C6-C7-C8-C9 178°; C10-C11-N12-O13 -179°	0.00
2	C1-C2-N4-C5 -176°; C2-N4-C5-C6 -148°; C6-C7-C8-C9 -1°; C10-C11-N12-O13 -180°	1.10
3	C1-C2-N4-C5 6°; C2-N4-C5-C6 95°; C6-C7-C8-C9 178°; C10-C11-N12-O13 0°	17.24
4	C1-C2-N4-C5 -9°; C2-N4-C5-C6 -174°; C6-C7-C8-C9 -6°; C10-C11-N12-O13 -179°	17.62

CC(=O)N[C@H]1C=C1c1ccco1:

conformer	shape	energy above the lowest (kJ/mol)
1	C1-C2-N4-C5 -179°; C2-N4-C5-C6 -143°; C6-C7-C8-C9 178°	0.00
2	C1-C2-N4-C5 177°; C2-N4-C5-C6 97°; C6-C7-C8-C9 -2°	12.25
3	C1-C2-N4-C5 -9°; C2-N4-C5-C6 -164°; C6-C7-C8-C9 177°	13.18
4	C1-C2-N4-C5 -5°; C2-N4-C5-C6 -157°; C6-C7-C8-C9 0°	14.05
5	C1-C2-N4-C5 -10°; C2-N4-C5-C6 77°; C6-C7-C8-C9 -1°	16.48